# Bond strengths of C#CCCC(=O)CC(O)C#N, computed (gas phase, 298.15 K, ±0.02 eV)

bond  radicals formed                              bond dissociation enthalpy (eV)
C-H   [C]#CCCC(=O)CC(O)C#N + hydrogen atom, [H]    5.788
C-C   [C]#C + [CH2]CC(=O)CC(O)C#N                  5.417
C-C   C#CCCC(=O)C[CH]O + [C]#N                     4.857
O-H   C#CCCC(=O)CC([O])C#N + hydrogen atom, [H]    4.754
C-H   C#CCCC(=O)[CH]C(O)C#N + hydrogen atom, [H]   4.167
C-H   C#CC[CH]C(=O)CC(O)C#N + hydrogen atom, [H]   4.020
C-H   C#C[CH]CC(=O)CC(O)C#N + hydrogen atom, [H]   3.896
C-C   C#CC[CH2] + N#CC(O)C[C]=O                    3.794
C-C   C#CCC[C]=O + [CH2]C(O)C#N                    3.778
C-O   C#CCCC(=O)C[CH]C#N + hydroxyl radical, [OH]  3.743
C-H   C#CCCC(=O)C[C](O)C#N + hydrogen atom, [H]    3.729
C-C   C#CCCC([CH2])=O + N#C[CH]O                   3.201
C-C   C#C[CH2] + [CH2]C(=O)CC(O)C#N                3.169